Isomers of C18H26N2 (calculated, gas phase, 298.15 K, from a machine-learned potential, ±0.013 eV)

isomer: enthalpy above the lowest of these (eV)
c1ccc(N[C@H]2CCC[C@H]3C[C@@H]4CCC[C@H]4[C@H]3C2)nc1: 0.284
c1ccc(N[C@H]2CCC[C@H]3C[C@@H]4CCC[C@H]4[C@@H]3C2)nc1: 0.270
c1ccc(N[C@H]2CCC[C@H]3C[C@H]4CCC[C@H]4[C@H]3C2)nc1: 0.000